Calculated positions (Å) and forces (eV/Å, ±0.009), one bond to hydrogen stretched or pressed. Atoms in the order of the SMILES, hydrogens last

molecule,bond,relaxed length (Å),length (Å),"force on H, away from its neighbour (eV/Å)",energy above the relaxed shape (eV)
O=C[C@@H]1CC[C@@H](C2CC2)CC1,C11–H26,1.10,1.43,-4.34,0.97
Nc1ccc(COC(=O)OCCl)cc1,C4–H18,1.08,0.95,6.73,0.38

O=C[C@@H]1CC[C@@H](C2CC2)CC1:

atom,x (Å),y (Å),z (Å),Fx (eV/Å),Fy (eV/Å),Fz (eV/Å)
O1,-1.99,-1.49,-3.55,0.03,0.04,-0.02
C2,-1.05,-0.76,-3.42,-0.04,-0.05,-0.07
C3,-0.68,-0.05,-2.14,-0.01,-0.41,0.13
C4,0.75,-0.43,-1.74,0.02,-0.02,-0.02
C5,1.17,0.30,-0.47,0.01,0.03,0.00
C6,0.20,0.03,0.68,0.01,0.00,0.01
C7,0.62,0.75,1.93,0.00,0.01,0.00
C8,1.66,0.15,2.82,-0.01,0.00,0.01
C9,0.23,0.20,3.27,0.00,-0.02,0.01
C10,-1.23,0.39,0.27,0.02,-0.38,0.03
C11,-1.65,-0.33,-1.01,0.00,-3.28,0.63
H12,-0.36,-0.57,-4.27,0.00,0.00,0.02
H13,-0.68,1.02,-2.37,-0.05,0.03,0.05
H14,1.44,-0.19,-2.56,0.00,0.02,0.00
H15,0.80,-1.51,-1.58,-0.03,0.03,-0.01
H16,2.18,0.00,-0.18,-0.01,0.00,-0.01
H17,1.20,1.38,-0.66,0.00,-0.01,0.01
H18,0.23,-1.05,0.89,-0.03,0.01,-0.01
H19,0.62,1.83,1.84,0.01,0.01,0.00
H20,2.06,-0.81,2.53,-0.01,0.01,0.00
H21,2.37,0.81,3.31,0.00,0.00,-0.01
H22,-0.03,0.89,4.06,0.00,-0.01,-0.01
H23,-0.32,-0.73,3.28,0.01,0.02,-0.01
H24,-1.28,1.47,0.11,-0.02,0.01,-0.08
H25,-1.91,0.16,1.08,-0.01,0.01,0.00
H26,-1.69,-1.74,-0.78,0.12,4.28,-0.73
H27,-2.66,-0.04,-1.30,-0.03,-0.32,0.05

Nc1ccc(COC(=O)OCCl)cc1:

atom,x (Å),y (Å),z (Å),Fx (eV/Å),Fy (eV/Å),Fz (eV/Å)
N1,-3.37,-1.36,2.26,-0.01,0.00,0.03
C2,-2.51,-0.89,1.27,0.02,-0.04,0.00
C3,-1.52,-1.73,0.73,-0.08,0.13,0.03
C4,-0.70,-1.27,-0.29,-4.61,3.92,2.38
C5,-0.84,0.02,-0.81,-0.11,0.03,0.08
C6,0.05,0.52,-1.90,0.00,-0.04,0.00
O7,1.11,1.36,-1.38,0.02,0.02,0.02
C8,2.15,0.71,-0.89,-0.01,-0.02,-0.02
O9,2.33,-0.48,-0.91,-0.02,-0.01,0.01
O10,3.00,1.62,-0.37,0.00,0.03,0.01
C11,4.20,1.09,0.11,0.00,-0.01,-0.02
Cl12,5.40,0.92,-1.20,0.00,0.00,0.00
C13,-1.83,0.84,-0.27,0.00,0.02,0.00
C14,-2.65,0.40,0.76,0.01,0.01,-0.01
H15,-3.77,-0.65,2.84,0.00,-0.01,-0.01
H16,-3.00,-2.12,2.81,-0.01,0.01,-0.01
H17,-1.41,-2.73,1.11,0.01,-0.02,0.00
H18,-0.03,-1.84,-0.65,4.78,-4.04,-2.47
H19,-0.48,1.18,-2.57,0.00,0.01,-0.01
H20,0.50,-0.30,-2.45,0.00,0.01,-0.01
H21,4.06,0.10,0.54,0.00,-0.01,0.01
H22,4.60,1.80,0.82,0.00,0.01,0.00
H23,-1.95,1.85,-0.65,-0.01,0.01,0.00
H24,-3.42,1.05,1.16,0.00,0.00,0.00